Enthalpies of isomers, calculated (isolated molecules, 298.15 K)

C13H12O2 (±0.2 kcal/mol):

isomer: relative enthalpy (kcal/mol)
CC#CCC(=O)/C=C/Oc1ccccc1: 0.0
CC#CCC(=O)/C=C\Oc1ccccc1: 1.0

C15H18N4O2 (±0.9 kcal/mol):

O=C(Nc1cncc2ccncc12)N[C@@H]1CCCCCO1: 0.0
CC(C)(CC(=O)O)c1cnccc1CNc1cccnn1: 20.4
CN(c1ccc(/C=N/O)nn1)[C@@H]1CCCCc2occc21: 80.4

C8H9ClO (±0.2 kcal/mol):

C=C/C=C(\Cl)C(=O)CC=C: 0.0
C=C/C=C(/Cl)C(=O)CC=C: 2.6

C14H24N2O4S3 (±0.3 kcal/mol):

O=S(=O)(N[C@@]12NCCC[C@H]1CCCS2)[C@@]12COC[C@@H]1SC[C@H]2O: 0.0
O=S(=O)(N[C@@]12NCCC[C@H]1CCCS2)[C@@]12COC[C@@H]1SC[C@@H]2O: 1.9
O=S(=O)(N[C@@]12NCCC[C@@H]1CCCS2)[C@]12COC[C@H]1SC[C@@H]2O: 2.3

C14H15ClOSi (±0.7 kcal/mol):

Clc1ccc([SiH2]OCCc2ccccc2)cc1: 0.0
COc1ccc([SiH2]Cc2ccc(Cl)cc2)cc1: 28.9
COc1ccc(C[SiH2]c2ccc(Cl)cc2)cc1: 29.9

C14H21N (±0.7 kcal/mol):

CC(C)(C)N1CC[C@@H](c2ccccc2)C1: 0.0
CC(C)c1cccc(/C=C/CN(C)C)c1: 14.6

C14H10N4O2 (±0.9 kcal/mol):

NC(=O)c1ccc2nnc3c(C(N)=O)cccc3c2c1: 0.0
CC(=O)c1ccncc1Oc1cc2nccnc2cn1: 36.8

C18H29NSSi (±0.3 kcal/mol):

C[Si](C)(C)c1ccc2c(c1)CC[C@@H](CN[C@H]1CCSC1)C2: 0.0
C[Si](C)(C)c1ccc2c(c1)CC[C@@H](CN[C@@H]1CCSC1)C2: 0.2